## Reaction enthalpies from bond strengths (computed, gas phase, 298.15 K, bond dissociation enthalpies in kcal/mol, from a machine-learned potential, ±0.5 kcal/mol)

COC(=O)COCCO + chloromethane (CCl) → COC(=O)COCC(C)O + hydrogen chloride (Cl): ΔH -10.7 kcal/mol
  broken: C-H in COC(=O)COCCO 94.0, C-Cl in chloromethane (CCl) 83.6
  formed: C-C in COC(=O)COCC(C)O 85.3, H-Cl in hydrogen chloride (Cl) 103.0

COC(=O)COCCl + hydrogen chloride (Cl) → O=C(Cl)COCCl + methanol (CO): ΔH 14.7 kcal/mol
  broken: C-O in COC(=O)COCCl 100.2, Cl-H in hydrogen chloride (Cl) 103.0
  formed: C-Cl in O=C(Cl)COCCl 83.8, O-H in methanol (CO) 104.7